**Enthalpies of isomers, computed (gas phase, 298.15 K)**

C4H8OS2 (±0.17 kcal/mol)

| isomer | enthalpy above the lowest of these (kcal/mol) |
| --- | --- |
| S[C@@H]1CO[C@H](S)C1 | 0.0 |
| S[C@@H]1CO[C@@H](S)C1 | 0.0 |

C11H13N (±0.2 kcal/mol)

| isomer | enthalpy above the lowest of these (kcal/mol) |
| --- | --- |
| C#CC[C@@H](C=C)N/C=C/C#CC | 1.9 |
| C#CC[C@@H](C=C)N/C=C\C#CC | 0.0 |

C13H19N3O4S2 (±0.9 kcal/mol)

| isomer | enthalpy above the lowest of these (kcal/mol) |
| --- | --- |
| O=S(=O)(N[C@@]1(C[C@@H]2CCc3nc[nH]c3S2)CO1)[C@H]1CCOC1 | 17.7 |
| CC(=O)[C@@H]1C[C@@H]2COC[C@]2(S(C)(=O)=O)[C@@H]1NCc1cnsn1 | 1.2 |
| CC(=O)c1cc(NC[C@@H]2CCN[C@H](S(=O)(=O)CO)S2)ccn1 | 0.0 |

C9H16O2 (±0.2 kcal/mol)

| isomer | enthalpy above the lowest of these (kcal/mol) |
| --- | --- |
| C=C[C@@H](CO)C[C@H](C=C)OC | 0.0 |
| C=C[C@@H](CO)C[C@@H](C=C)OC | 0.0 |